Electron affinities of radicals (calculated, isolated molecules, 298.15 K, ±0.02 eV):

radical: anion | electron affinity (eV)
[CH2]C(=O)C1NCC2NCNCC2S1: [CH2-]C(=O)C1NCC2NCNCC2S1 | 2.441
CC(=O)[C]1NCC2NCNCC2S1: CC(=O)[C-]1NCC2NCNCC2S1 | 1.630
CC(=O)C1NCC2[N]CNCC2S1: CC(=O)C1NCC2[N-]CNCC2S1 | 1.453
CC(=O)C1NCC2NC[N]CC2S1: CC(=O)C1NCC2NC[N-]CC2S1 | 1.561